## Reaction enthalpies from bond strengths (computed, isolated molecules, 298.15 K, bond dissociation enthalpies in kJ/mol, machine-learned potential, ±3 kJ/mol)

CC(C)(C)CC(=O)Nc1cccc(CN)c1 + CCl → CC(=O)Nc1cccc(CN)c1 + CC(C)(C)CCl
Broken: C-C in CC(C)(C)CC(=O)Nc1cccc(CN)c1 366.4, C-Cl in CCl 349.7
Formed: C-C in CC(=O)Nc1cccc(CN)c1 366.6, C-Cl in CC(C)(C)CCl 360.1
ΔH = 716.1 - 726.7 = -10.6 kJ/mol

CC(C)(C)CC(=O)Nc1cccc(CO)c1 + Cl → OCc1cccc(Cl)c1 + CC(C)(C)CC(N)=O
Broken: C-N in CC(C)(C)CC(=O)Nc1cccc(CO)c1 461.9, Cl-H in Cl 431.1
Formed: C-Cl in OCc1cccc(Cl)c1 404.9, N-H in CC(C)(C)CC(N)=O 467.4
ΔH = 893.0 - 872.3 = 20.7 kJ/mol